Conformers, calculated (isolated molecules, atoms numbered as in the SMILES, hydrogens last, ±0.1 kcal/mol)

O=C(O)[C@]1(F)CO1:

| conformer | shape | energy above the lowest (kcal/mol) |
| --- | --- | --- |
| 1 | O1-C2-O3-H8 0°; O1-C2-C4-F5 172° | 0.00 |
| 2 | O1-C2-O3-H8 -1°; O1-C2-C4-F5 -1° | 0.17 |
| 3 | O1-C2-O3-H8 -180°; O1-C2-C4-F5 174° | 1.11 |
| 4 | O1-C2-O3-H8 -174°; O1-C2-C4-F5 36°; hydrogen bond O3-H···O7 2.04 Å | 1.49 |

CS(=O)(=O)[C@H](C=O)/C=C/[C@H]1CO1:

| conformer | shape | energy above the lowest (kcal/mol) |
| --- | --- | --- |
| 1 | C1-S2-C5-C6 72°; S2-C5-C6-O7 -97°; S2-C5-C8-C9 -88°; C8-C9-C10-C11 -74° | 0.00 |
| 2 | C1-S2-C5-C6 71°; S2-C5-C6-O7 -97°; S2-C5-C8-C9 -90°; C8-C9-C10-C11 -75° | 0.01 |
| 3 | C1-S2-C5-C6 -67°; S2-C5-C6-O7 95°; S2-C5-C8-C9 -108°; C8-C9-C10-C11 -67° | 0.29 |
| 4 | C1-S2-C5-C6 -67°; S2-C5-C6-O7 95°; S2-C5-C8-C9 -122°; C8-C9-C10-C11 149° | 0.88 |
| 5 | C1-S2-C5-C6 72°; S2-C5-C6-O7 -101°; S2-C5-C8-C9 -80°; C8-C9-C10-C11 38° | 1.93 |

CS(=O)(=O)[C@H](C=O)/C=C/[C@@H]1CO1:

| conformer | shape | energy above the lowest (kcal/mol) |
| --- | --- | --- |
| 1 | C1-S2-C5-C6 73°; S2-C5-C6-O7 -101°; S2-C5-C8-C9 -81°; C8-C9-C10-C11 67° | 0.00 |
| 2 | C1-S2-C5-C6 -64°; S2-C5-C6-O7 93°; S2-C5-C8-C9 -101°; C8-C9-C10-C11 -148° | 0.38 |
| 3 | C1-S2-C5-C6 -67°; S2-C5-C6-O7 91°; S2-C5-C8-C9 68°; C8-C9-C10-C11 68° | 0.64 |
| 4 | C1-S2-C5-C6 -177°; S2-C5-C6-O7 -135°; S2-C5-C8-C9 -121°; C8-C9-C10-C11 63° | 1.63 |
| 5 | C1-S2-C5-C6 75°; S2-C5-C6-O7 -104°; S2-C5-C8-C9 -66°; C8-C9-C10-C11 -26° | 2.10 |